Calculated bond lengths and angles (isolated molecules, atoms numbered as in the SMILES, hydrogens last)

NC(=O)COCOCC1CC1

{"bond": "N1-C2", "length_angstrom": 1.350}
{"bond": "C2=O3", "length_angstrom": 1.215}
{"bond": "C2-C4", "length_angstrom": 1.514}
{"bond": "C4-O5", "length_angstrom": 1.416}
{"bond": "O5-C6", "length_angstrom": 1.405}
{"bond": "C6-O7", "length_angstrom": 1.389}
{"bond": "O7-C8", "length_angstrom": 1.425}
{"bond": "C8-C9", "length_angstrom": 1.491}
{"bond": "C9-C10", "length_angstrom": 1.500}
{"bond": "C10-C11", "length_angstrom": 1.503}
{"bond": "C11-C9", "length_angstrom": 1.502}

{"angle": "N1-C2-O3", "value_degrees": 124.3}
{"angle": "N1-C2-C4", "value_degrees": 115.4}
{"angle": "O3-C2-C4", "value_degrees": 120.2}
{"angle": "C2-C4-O5", "value_degrees": 110.9}
{"angle": "C4-O5-C6", "value_degrees": 112.4}
{"angle": "O5-C6-O7", "value_degrees": 113.1}
{"angle": "C6-O7-C8", "value_degrees": 112.9}
{"angle": "O7-C8-C9", "value_degrees": 108.7}
{"angle": "C8-C9-C10", "value_degrees": 118.5}
{"angle": "C8-C9-C11", "value_degrees": 118.2}
{"angle": "C10-C9-C11", "value_degrees": 60.1}
{"angle": "C9-C10-C11", "value_degrees": 60.1}
{"angle": "C10-C11-C9", "value_degrees": 59.9}

NC(=O)COCOCCc1ccccc1

{"bond": "N1-C2", "length_angstrom": 1.349}
{"bond": "C2=O3", "length_angstrom": 1.216}
{"bond": "C2-C4", "length_angstrom": 1.515}
{"bond": "C4-O5", "length_angstrom": 1.416}
{"bond": "O5-C6", "length_angstrom": 1.404}
{"bond": "C6-O7", "length_angstrom": 1.390}
{"bond": "O7-C8", "length_angstrom": 1.421}
{"bond": "C8-C9", "length_angstrom": 1.518}
{"bond": "C9-C10", "length_angstrom": 1.504}
{"bond": "C10:C11", "length_angstrom": 1.395}
{"bond": "C11:C12", "length_angstrom": 1.390}
{"bond": "C12:C13", "length_angstrom": 1.391}
{"bond": "C13:C14", "length_angstrom": 1.390}
{"bond": "C14:C15", "length_angstrom": 1.391}
{"bond": "C15:C10", "length_angstrom": 1.394}

{"angle": "N1-C2-O3", "value_degrees": 124.4}
{"angle": "N1-C2-C4", "value_degrees": 115.4}
{"angle": "O3-C2-C4", "value_degrees": 120.2}
{"angle": "C2-C4-O5", "value_degrees": 110.8}
{"angle": "C4-O5-C6", "value_degrees": 112.7}
{"angle": "O5-C6-O7", "value_degrees": 113.3}
{"angle": "C6-O7-C8", "value_degrees": 113.3}
{"angle": "O7-C8-C9", "value_degrees": 108.2}
{"angle": "C8-C9-C10", "value_degrees": 112.6}
{"angle": "C9-C10-C11", "value_degrees": 120.9}
{"angle": "C9-C10-C15", "value_degrees": 120.4}
{"angle": "C11-C10-C15", "value_degrees": 118.6}
{"angle": "C10-C11-C12", "value_degrees": 120.7}
{"angle": "C11-C12-C13", "value_degrees": 120.2}

NC(=O)COCOCOC(F)(F)F

{"bond": "N1-C2", "length_angstrom": 1.348}
{"bond": "C2=O3", "length_angstrom": 1.216}
{"bond": "C2-C4", "length_angstrom": 1.515}
{"bond": "C4-O5", "length_angstrom": 1.422}
{"bond": "O5-C6", "length_angstrom": 1.389}
{"bond": "C6-O7", "length_angstrom": 1.412}
{"bond": "O7-C8", "length_angstrom": 1.382}
{"bond": "C8-O9", "length_angstrom": 1.433}
{"bond": "O9-C10", "length_angstrom": 1.345}
{"bond": "C10-F11", "length_angstrom": 1.321}
{"bond": "C10-F12", "length_angstrom": 1.337}
{"bond": "C10-F13", "length_angstrom": 1.332}

{"angle": "N1-C2-O3", "value_degrees": 124.7}
{"angle": "N1-C2-C4", "value_degrees": 115.3}
{"angle": "O3-C2-C4", "value_degrees": 120.0}
{"angle": "C2-C4-O5", "value_degrees": 111.1}
{"angle": "C4-O5-C6", "value_degrees": 113.2}
{"angle": "O5-C6-O7", "value_degrees": 113.2}
{"angle": "C6-O7-C8", "value_degrees": 114.8}
{"angle": "O7-C8-O9", "value_degrees": 113.6}
{"angle": "C8-O9-C10", "value_degrees": 116.3}
{"angle": "O9-C10-F11", "value_degrees": 107.9}
{"angle": "O9-C10-F12", "value_degrees": 112.3}
{"angle": "O9-C10-F13", "value_degrees": 112.9}
{"angle": "F11-C10-F12", "value_degrees": 108.3}
{"angle": "F11-C10-F13", "value_degrees": 108.5}